Electron affinities of radicals (calculated, gas phase, 298.15 K, machine-learned potential, ±0.5 kcal/mol):

radical             anion                electron affinity (kcal/mol)
COP(C)(=O)O[CH]C=O  COP(C)(=O)O[CH-]C=O  50.9
COP(C)(=O)OCC[O]    COP(C)(=O)OCC[O-]    57.3